Calculated reaction energies (gas phase, 298.15 K, ±2 to 5 kJ/mol):

reaction: heat of reaction (kJ/mol); ΔG (kJ/mol); log10 K
- OB(O)C(O)(Cl)c1nnn[nH]1 + Cl (hydrogen chloride) ⇌ OB(O)C(O)c1nnn[nH]1 + ClCl (chlorine): 120; 119; -20.8
- Cc1nnn[nH]1 + OCB(O)O ⇌ OB(O)C(O)c1nnn[nH]1 + C (methane): -34; -20; 3.4
- Cc1c(C(Sc2ccccc2)B(O)O)ccc2cccnc12 + FCF ⇌ OB(O)C(Sc1ccccc1)c1ccc2cccnc2c1C(F)F + C (methane): -32; -22; 3.8
- OB(O)C(Sc1ccccc1)c1ccc2cccnc2c1C(F)(F)Cl + Cl (hydrogen chloride) ⇌ OB(O)C(Sc1ccccc1)c1ccc2cccnc2c1C(F)F + ClCl (chlorine): 91; 87; -15.2
- CCCC(Cl)B(O)O ⇌ OB(O)C1(Cl)CCC1 + [H][H] (hydrogen): 137; 108; -18.9
- OB(O)C1(O)CCC1 + Cl (hydrogen chloride) ⇌ OB(O)C1(Cl)CCC1 + O (water): -21; -23; 4.0
- OB(O)C12CCCCCCC1C(Cl)NC2 + Cl (hydrogen chloride) ⇌ OB(O)C12CCCCCCC1CNC2 + ClCl (chlorine): 159; 158; -27.6
- OB(O)C12CNCC1CCCCC(Cl)C2 + Cl (hydrogen chloride) ⇌ OB(O)C12CCCCCCC1CNC2 + ClCl (chlorine): 120; 121; -21.2
- OB(O)C1CC2CSCC2(Cl)C1 + Cl (hydrogen chloride) ⇌ OB(O)C1CC2CSCC2C1 + ClCl (chlorine): 135; 132; -23.0
- OB(O)C1CC2CSC(Cl)C2C1 + Cl (hydrogen chloride) ⇌ OB(O)C1CC2CSCC2C1 + ClCl (chlorine): 121; 119; -20.8
- OB(O)C1CCC2CCCNC2(Cl)CC1 + Cl (hydrogen chloride) ⇌ OB(O)C1CCC2CCCNC2CC1 + ClCl (chlorine): 156; 153; -26.7
- OB(O)C1(Cl)CCC2CCCNC2CC1 + Cl (hydrogen chloride) ⇌ OB(O)C1CCC2CCCNC2CC1 + ClCl (chlorine): 126; 121; -21.2
- OB(O)C1CC(Cl)CC1Cl + Cl (hydrogen chloride) ⇌ OB(O)C1CCCC1Cl + ClCl (chlorine): 114; 110; -19.3
- OB(O)C1C=CCC1 + Cl (hydrogen chloride) ⇌ OB(O)C1CCCC1Cl: -64; -18; 3.2
- OB(O)C1CCCC(Cl)N1 + Cl (hydrogen chloride) ⇌ OB(O)C1CCCCN1 + ClCl (chlorine): 136; 134; -23.5
- OB(O)C1NCCCC1Cl + Cl (hydrogen chloride) ⇌ OB(O)C1CCCCN1 + ClCl (chlorine): 132; 129; -22.5
- OB(O)C1OCCCC1Cl + Cl (hydrogen chloride) ⇌ OB(O)C1CCCCO1 + ClCl (chlorine): 156; 151; -26.5
- OB(O)C1CCCC(Cl)O1 + Cl (hydrogen chloride) ⇌ OB(O)C1CCCCO1 + ClCl (chlorine): 153; 148; -26.0
- OB(O)C1(Cl)CCCN1 + Cl (hydrogen chloride) ⇌ OB(O)C1CCCN1 + ClCl (chlorine): 166; 161; -28.3
- OB(O)C1CC(Cl)CN1 + Cl (hydrogen chloride) ⇌ OB(O)C1CCCN1 + ClCl (chlorine): 131; 128; -22.4
- OB(O)C1CNCCC1Cl + Cl (hydrogen chloride) ⇌ OB(O)C1CCCNC1 + ClCl (chlorine): 127; 128; -22.4
- OB(O)C1CCCNC1Cl + Cl (hydrogen chloride) ⇌ OB(O)C1CCCNC1 + ClCl (chlorine): 160; 157; -27.6